Relaxed molecules: calculated positions (Å); atoms in the order of the SMILES, hydrogens last

# O=C(CCCl)OC(=O)COC(F)(F)F

O1: at (0.788, -0.430, -1.572)
C2: at (1.050, -0.062, -0.463)
C3: at (1.736, -0.858, 0.604)
C4: at (2.120, -2.230, 0.094)
Cl5: at (2.939, -3.144, 1.384)
O6: at (0.773, 1.205, -0.020)
C7: at (-0.131, 1.952, -0.756)
O8: at (0.110, 3.077, -1.051)
C9: at (-1.449, 1.276, -1.085)
O10: at (-1.742, 0.175, -0.228)
C11: at (-2.404, 0.502, 0.897)
F12: at (-2.463, -0.570, 1.661)
F13: at (-3.645, 0.919, 0.648)
F14: at (-1.796, 1.481, 1.574)
H15: at (1.064, -0.931, 1.458)
H16: at (2.611, -0.303, 0.942)
H17: at (1.247, -2.800, -0.206)
H18: at (2.805, -2.165, -0.745)
H19: at (-2.229, 2.032, -1.046)
H20: at (-1.383, 0.870, -2.090)

# O=C(O)CC(=O)CCO

O1: at (1.724, -0.531, 1.567)
C2: at (2.123, 0.200, 0.700)
O3: at (3.423, 0.497, 0.529)
C4: at (1.267, 0.898, -0.324)
C5: at (-0.207, 0.644, -0.084)
O6: at (-0.911, 1.522, 0.368)
C7: at (-0.742, -0.715, -0.451)
C8: at (-2.189, -0.903, -0.036)
O9: at (-3.056, -0.021, -0.720)
H10: at (3.908, 0.025, 1.218)
H11: at (1.465, 1.967, -0.276)
H12: at (1.567, 0.540, -1.311)
H13: at (-0.098, -1.469, 0.006)
H14: at (-0.648, -0.825, -1.537)
H15: at (-2.278, -0.777, 1.046)
H16: at (-2.512, -1.912, -0.285)
H17: at (-2.838, 0.860, -0.406)

# Fc1ccc(-c2cc(-c3ccco3)n[nH]2)cc1

F1: at (0.447, -5.547, -2.337)
C2: at (0.269, -4.293, -1.894)
C3: at (1.322, -3.650, -1.268)
C4: at (1.133, -2.350, -0.819)
C5: at (-0.094, -1.704, -0.986)
C6: at (-0.269, -0.334, -0.507)
C7: at (0.304, 0.348, 0.546)
C8: at (-0.269, 1.637, 0.496)
C9: at (-0.026, 2.753, 1.385)
C10: at (-0.514, 4.021, 1.447)
C11: at (0.126, 4.637, 2.567)
C12: at (0.949, 3.699, 3.096)
O13: at (0.872, 2.541, 2.389)
N14: at (-1.129, 1.755, -0.516)
N15: at (-1.116, 0.545, -1.098)
C16: at (-1.137, -2.392, -1.612)
C17: at (-0.961, -3.689, -2.077)
H18: at (2.266, -4.159, -1.149)
H19: at (1.951, -1.823, -0.347)
H20: at (1.003, -0.029, 1.270)
H21: at (-1.235, 4.445, 0.774)
H22: at (-0.009, 5.640, 2.928)
H23: at (1.622, 3.693, 3.932)
H24: at (-1.642, 0.408, -1.942)
H25: at (-2.107, -1.923, -1.717)
H26: at (-1.760, -4.231, -2.559)